Calculated bond dissociation enthalpies (isolated molecules, 298.15 K, ±3 kJ/mol)

COC(=O)CNC(=O)c1cccc(C(=O)OC)c1

| bond | radicals formed | bond dissociation enthalpy (kJ/mol) |
| --- | --- | --- |
| C-H | COC(=O)[CH]NC(=O)c1cccc(C(=O)OC)c1 + hydrogen atom ([H]) | 351.7 |
| C-C | CO[C]=O + [CH2]NC(=O)c1cccc(C(=O)OC)c1 | 363.5 |
| C-O | COC(=O)CNC(=O)c1cccc(C([O])=O)c1 + methyl radical ([CH3]) | 368.3 |
| C-O | methyl radical ([CH3]) + COC(=O)c1cccc(C(=O)NCC([O])=O)c1 | 376.1 |
| C-N | [CH2]C(=O)OC + COC(=O)c1cccc(C([NH])=O)c1 | 382.9 |
| C-N | COC(=O)C[NH] + COC(=O)c1cccc([C]=O)c1 | 407.5 |
| C-H | [CH2]OC(=O)c1cccc(C(=O)NCC(=O)OC)c1 + hydrogen atom ([H]) | 415.4 |
| C-H | [CH2]OC(=O)CNC(=O)c1cccc(C(=O)OC)c1 + hydrogen atom ([H]) | 418.5 |
| C-O | COC(=O)CNC(=O)c1cccc([C]=O)c1 + methoxy radical (C[O]) | 422.2 |
| C-O | methoxy radical (C[O]) + COC(=O)c1cccc(C(=O)NC[C]=O)c1 | 425.5 |
| C-C | COC(=O)CN[C]=O + COC(=O)c1c[c]ccc1 | 428.0 |
| C-C | COC(=O)CNC(=O)c1c[c]ccc1 + CO[C]=O | 451.2 |
| N-H | COC(=O)C[N]C(=O)c1cccc(C(=O)OC)c1 + hydrogen atom ([H]) | 462.7 |
| C-H | COC(=O)CNC(=O)c1[c]ccc(C(=O)OC)c1 + hydrogen atom ([H]) | 467.0 |
| C-H | COC(=O)CNC(=O)c1[c]c(C(=O)OC)ccc1 + hydrogen atom ([H]) | 468.8 |
| C-H | COC(=O)CNC(=O)c1c[c]cc(C(=O)OC)c1 + hydrogen atom ([H]) | 473.2 |
| C-H | COC(=O)CNC(=O)c1cc[c]c(C(=O)OC)c1 + hydrogen atom ([H]) | 476.6 |

COC(=O)CNC(=O)c1cccc(C(C)(C)C)c1

| bond | radicals formed | bond dissociation enthalpy (kJ/mol) |
| --- | --- | --- |
| C-C | COC(=O)CNC(=O)c1cccc([C](C)C)c1 + methyl radical ([CH3]) | 318.4 |
| C-H | COC(=O)[CH]NC(=O)c1cccc(C(C)(C)C)c1 + hydrogen atom ([H]) | 350.3 |
| C-C | CO[C]=O + [CH2]NC(=O)c1cccc(C(C)(C)C)c1 | 364.7 |
| C-O | methyl radical ([CH3]) + CC(C)(C)c1cccc(C(=O)NCC([O])=O)c1 | 376.1 |
| C-N | [CH2]C(=O)OC + CC(C)(C)c1cccc(C([NH])=O)c1 | 380.9 |
| C-N | COC(=O)C[NH] + CC(C)(C)c1cccc([C]=O)c1 | 405.2 |
| C-C | COC(=O)CNC(=O)c1c[c]ccc1 + tert-butyl radical (C[C](C)C) | 413.6 |
| C-H | [CH2]OC(=O)CNC(=O)c1cccc(C(C)(C)C)c1 + hydrogen atom ([H]) | 418.0 |
| C-O | methoxy radical (C[O]) + CC(C)(C)c1cccc(C(=O)NC[C]=O)c1 | 425.9 |
| C-C | COC(=O)CN[C]=O + CC(C)(C)c1c[c]ccc1 | 427.8 |
| C-H | [CH2]C(C)(C)c1cccc(C(=O)NCC(=O)OC)c1 + hydrogen atom ([H]) | 428.4 |
| C-H | COC(=O)CNC(=O)c1[c]c(C(C)(C)C)ccc1 + hydrogen atom ([H]) | 459.0 |
| N-H | COC(=O)C[N]C(=O)c1cccc(C(C)(C)C)c1 + hydrogen atom ([H]) | 460.5 |
| C-H | COC(=O)CNC(=O)c1[c]ccc(C(C)(C)C)c1 + hydrogen atom ([H]) | 466.2 |
| C-H | COC(=O)CNC(=O)c1cc[c]c(C(C)(C)C)c1 + hydrogen atom ([H]) | 466.5 |
| C-H | COC(=O)CNC(=O)c1c[c]cc(C(C)(C)C)c1 + hydrogen atom ([H]) | 470.9 |

COC(=O)CNC(=O)c1cccc(C(C)=O)c1

| bond | radicals formed | bond dissociation enthalpy (kJ/mol) |
| --- | --- | --- |
| C-H | COC(=O)[CH]NC(=O)c1cccc(C(C)=O)c1 + hydrogen atom ([H]) | 352.4 |
| C-C | COC(=O)CNC(=O)c1cccc([C]=O)c1 + methyl radical ([CH3]) | 357.9 |
| C-C | CO[C]=O + [CH2]NC(=O)c1cccc(C(C)=O)c1 | 364.1 |
| C-O | methyl radical ([CH3]) + CC(=O)c1cccc(C(=O)NCC([O])=O)c1 | 378.2 |
| C-N | [CH2]C(=O)OC + CC(=O)c1cccc(C([NH])=O)c1 | 382.7 |
| C-H | [CH2]C(=O)c1cccc(C(=O)NCC(=O)OC)c1 + hydrogen atom ([H]) | 403.7 |
| C-N | COC(=O)C[NH] + CC(=O)c1cccc([C]=O)c1 | 407.8 |
| C-C | COC(=O)CNC(=O)c1c[c]ccc1 + acetyl radical (C[C]=O) | 410.6 |
| C-H | [CH2]OC(=O)CNC(=O)c1cccc(C(C)=O)c1 + hydrogen atom ([H]) | 418.6 |
| C-O | methoxy radical (C[O]) + CC(=O)c1cccc(C(=O)NC[C]=O)c1 | 426.3 |
| C-C | COC(=O)CN[C]=O + CC(=O)c1c[c]ccc1 | 428.2 |
| N-H | COC(=O)C[N]C(=O)c1cccc(C(C)=O)c1 + hydrogen atom ([H]) | 455.8 |
| C-H | COC(=O)CNC(=O)c1[c]ccc(C(C)=O)c1 + hydrogen atom ([H]) | 465.7 |
| C-H | COC(=O)CNC(=O)c1cc[c]c(C(C)=O)c1 + hydrogen atom ([H]) | 469.8 |
| C-H | COC(=O)CNC(=O)c1c[c]cc(C(C)=O)c1 + hydrogen atom ([H]) | 472.5 |
| C-H | COC(=O)CNC(=O)c1[c]c(C(C)=O)ccc1 + hydrogen atom ([H]) | 474.9 |